Bonds broken and formed, computed (isolated molecules, 298.15 K, bond dissociation enthalpies in kJ/mol, ±2 kJ/mol)

C(=CC1CCC1)C=Nc1cccs1 + [H][H] -> C=CC1CCC1 + C=Nc1cccs1
Broken: C-C in C(=CC1CCC1)C=Nc1cccs1 451.1, H-H in [H][H] 435.4
Formed: C-H in C=CC1CCC1 464.9, C-H in C=Nc1cccs1 402.8
ΔH = 886.5 - 867.7 = 18.8 kJ/mol